Conformers (calculated, gas phase, atoms numbered as in the SMILES, hydrogens last, ±0.1 kcal/mol)

c1ccc(NC[C@H]2CCN[C@H]3NCN[C@H]23)cc1:

conformer,shape,energy above the lowest (kcal/mol)
1,C3-C4-N5-C6 154°; C4-N5-C6-C7 -65°; N5-C6-C7-C8 178°; C6 on C7 equatorial; N12 on C11 equatorial; N14 on C15 equatorial,0.00
2,C3-C4-N5-C6 18°; C4-N5-C6-C7 166°; N5-C6-C7-C8 171°; C6 on C7 equatorial; N12 on C11 equatorial; N14 on C15 equatorial; hydrogen bond N5-H···N14 2.19 Å,1.25
3,C3-C4-N5-C6 -21°; C4-N5-C6-C7 -170°; N5-C6-C7-C8 179°; C6 on C7 equatorial; N12 on C11 equatorial; N14 on C15 equatorial,1.36
4,C3-C4-N5-C6 22°; C4-N5-C6-C7 63°; N5-C6-C7-C8 62°; C6 on C7 equatorial; N12 on C11 equatorial; N14 on C15 equatorial,2.92
5,C3-C4-N5-C6 -163°; C4-N5-C6-C7 177°; N5-C6-C7-C8 64°; C6 on C7 equatorial; N12 on C11 equatorial; N14 on C15 equatorial,3.11

c1ccc(NC[C@H]2CCN[C@H]3NCN[C@@H]23)cc1:

conformer,shape,energy above the lowest (kcal/mol)
1,C3-C4-N5-C6 154°; C4-N5-C6-C7 -62°; N5-C6-C7-C8 -169°; C6 on C7 equatorial; N12 on C11 equatorial; N14 on C15 axial,0.00
2,C3-C4-N5-C6 -16°; C4-N5-C6-C7 -176°; N5-C6-C7-C8 68°; C6 on C7 equatorial; N12 on C11 equatorial; N14 on C15 axial,2.77
3,C3-C4-N5-C6 156°; C4-N5-C6-C7 -84°; N5-C6-C7-C8 61°; C6 on C7 equatorial; N12 on C11 equatorial; N14 on C15 axial,3.26
4,C3-C4-N5-C6 -149°; C4-N5-C6-C7 -166°; N5-C6-C7-C8 -171°; C6 on C7 equatorial; N12 on C11 equatorial; N14 on C15 axial,3.40
5,C3-C4-N5-C6 14°; C4-N5-C6-C7 -87°; N5-C6-C7-C8 178°; C6 on C7 equatorial; N12 on C11 equatorial; N14 on C15 axial,3.56

c1ccc(NC[C@H]2CCN[C@@H]3NCN[C@H]23)cc1:

conformer,shape,energy above the lowest (kcal/mol)
1,C3-C4-N5-C6 -165°; C4-N5-C6-C7 171°; N5-C6-C7-C8 169°; C6 on C7 equatorial; N12 on C11 axial; N14 on C15 equatorial; hydrogen bond N5-H···N14 2.09 Å,0.00
2,C3-C4-N5-C6 -35°; C4-N5-C6-C7 -65°; N5-C6-C7-C8 162°; C6 on C7 equatorial; N12 on C11 axial; N14 on C15 equatorial; hydrogen bond N5-H···N14 2.29 Å,0.86
3,C3-C4-N5-C6 169°; C4-N5-C6-C7 87°; N5-C6-C7-C8 74°; C6 on C7 equatorial; N12 on C11 axial; N14 on C15 equatorial,1.25
4,C3-C4-N5-C6 -164°; C4-N5-C6-C7 176°; N5-C6-C7-C8 -179°; hydrogen bond N5-H···N14 2.14 Å,2.02
5,C3-C4-N5-C6 18°; C4-N5-C6-C7 170°; N5-C6-C7-C8 180°; hydrogen bond N5-H···N14 2.17 Å,2.81